Conformers of NNc1cccc2cc(Cl)ccc12 (calculated, isolated molecules, atoms numbered as in the SMILES, hydrogens last, ±0.1 kcal/mol):

| conformer | shape | ΔE (kcal/mol) |
| --- | --- | --- |
| 1 | H14-N1-N2-C3 36°; N1-N2-C3-C4 16° | 0.00 |
| 2 | H14-N1-N2-C3 89°; N1-N2-C3-C4 11° | 1.19 |
| 3 | H14-N1-N2-C3 88°; N1-N2-C3-C4 105° | 2.24 |
| 4 | H14-N1-N2-C3 161°; N1-N2-C3-C4 120° | 2.89 |
| 5 | H14-N1-N2-C3 175°; N1-N2-C3-C4 12° | 4.39 |